Calculated enthalpies of isomers (gas phase, 298.15 K)

**C6H10Si (±0.007 eV)**

isomer: relative enthalpy (eV)
C=C/C=C/C=C/[SiH3]: 0.000
C=C/C=C/C=C\[SiH3]: 0.066
C=C/C=C\C=C\[SiH3]: 0.070
C=C/C=C\C=C/[SiH3]: 0.145

**C12H18O (±0.01 eV)**

O=C1CC[C@H](C2CC2)C[C@@H]1C1CC1: 0.000
O=C1CC[C@H](C2CC2)C[C@H]1C1CC1: 0.050

**C9H19NO2Si (±0.01 eV)**

C[Si](C)(C)C(=O)[C@]1(N)CC[C@H](O)C1: 0.000
C[Si](C)(C)C(=O)[C@]1(N)CC[C@@H](O)C1: 0.025

**C7H10O2 (±0.008 eV)**

C#C[C@H]1C[C@H](OC)CO1: 0.000
C#C[C@H]1C[C@@H](OC)CO1: 0.019

**C10H8F6N4O3 (±0.014 eV)**

O=CN1[C@H](F)[C@@H](C(F)(F)F)[C@H](C(F)F)[C@H]1C(=O)Nc1cnno1: 0.000
O=CN1[C@H](F)[C@H](C(F)(F)F)[C@H](C(F)F)[C@H]1C(=O)Nc1cnno1: 0.078
O=CN1[C@H](F)[C@H](C(F)(F)F)[C@@H](C(F)F)[C@H]1C(=O)Nc1cnno1: 0.099
O=CN1[C@H](F)[C@@H](C(F)(F)F)[C@@H](C(F)F)[C@H]1C(=O)Nc1cnno1: 0.125

**C4H10N2O2S (±0.018 eV)**

N[C@H](S)C(=O)NCCO: 0.000
NC[C@H](N)C(=O)OCS: 0.202
C=CCNS(=O)(=O)CN: 1.226